Calculated forces (±9 meV/Å), one bond to hydrogen stretched or pressed. Atoms in the order of the SMILES, hydrogens last

molecule                         bond     relaxed length (Å)  length (Å)  force on H, away from its neighbour (meV/Å)  energy above the relaxed shape (meV)
COc1ccc([C@H]2CC[C@@H](S)C2)cc1  C12–H27  1.089               1.416       -4439                                        983
COC(CSC)(OC)c1ccc(C#N)cc1        C4–H21   1.089               0.958       6384                                         366
CN(C)[C@H](O)Cc1ccccc1           C1–H15   1.100               1.012       3494                                         141
C=C=CCP(C)C                      C6–H13   1.088               1.306       -3966                                        529